Calculated enthalpies of homolysis (gas phase, 298.15 K, from a machine-learned potential, ±2 kJ/mol)

CC(=O)Oc1ccc(Cl)nn1

| bond | radicals formed | enthalpy of homolysis (kJ/mol) |
| --- | --- | --- |
| C-O | acetyl radical, C[C]=O + [O]c1ccc(Cl)nn1 | 343.1 |
| C-Cl | CC(=O)Oc1cc[c]nn1 + chlorine atom, [Cl] | 389.5 |
| C-C | methyl radical, [CH3] + O=[C]Oc1ccc(Cl)nn1 | 393.1 |
| C-H | [CH2]C(=O)Oc1ccc(Cl)nn1 + hydrogen atom, [H] | 412.5 |
| C-O | CC([O])=O + Clc1cc[c]nn1 | 414.0 |
| C-H | CC(=O)Oc1[c]cc(Cl)nn1 + hydrogen atom, [H] | 472.3 |
| C-H | CC(=O)Oc1c[c]c(Cl)nn1 + hydrogen atom, [H] | 474.1 |

CC(=O)Oc1ccc(N(C)C)nn1

| bond | radicals formed | enthalpy of homolysis (kJ/mol) |
| --- | --- | --- |
| C-O | acetyl radical, C[C]=O + CN(C)c1ccc([O])nn1 | 308.8 |
| C-N | C[N]c1ccc(OC(C)=O)nn1 + methyl radical, [CH3] | 312.9 |
| C-H | [CH2]N(C)c1ccc(OC(C)=O)nn1 + hydrogen atom, [H] | 379.7 |
| C-C | methyl radical, [CH3] + CN(C)c1ccc(O[C]=O)nn1 | 389.5 |
| C-N | CC(=O)Oc1cc[c]nn1 + C[N]C | 408.3 |
| C-H | [CH2]C(=O)Oc1ccc(N(C)C)nn1 + hydrogen atom, [H] | 412.2 |
| C-O | CC([O])=O + CN(C)c1cc[c]nn1 | 413.9 |
| C-H | CC(=O)Oc1c[c]c(N(C)C)nn1 + hydrogen atom, [H] | 457.8 |
| C-H | CC(=O)Oc1[c]cc(N(C)C)nn1 + hydrogen atom, [H] | 470.0 |